# Computed acidities (gas phase, 298.15 K, machine-learned potential, ±2 kJ/mol)

## CC(C)CNCC#N

| ion formed | atom | deprotonation enthalpy (kJ/mol) |
| --- | --- | --- |
| CC(C)CN[CH-]C#N | C | 1559.5 |
| CC(C)C[N-]CC#N | N | 1560.7 |

## O=C1CCC1CCO

| ion formed | atom | deprotonation enthalpy (kJ/mol) |
| --- | --- | --- |
| O=C1CC[C-]1CCO | C | 1477.9 |
| O=C1[CH-]CC1CCO | C | 1478.0 |
| O=C1CCC1CC[O-] | O | 1547.8 |

## CC#CCNC(=O)CF

| ion formed | atom | deprotonation enthalpy (kJ/mol) |
| --- | --- | --- |
| CC#CC[N-]C(=O)CF | N | 1480.8 |
| CC#CCNC(=O)[CH-]F | C | 1567.4 |

## O=CC1CCCC1C=O

| ion formed | atom | deprotonation enthalpy (kJ/mol) |
| --- | --- | --- |
| O=C[C-]1CCCC1C=O | C | 1481.0 |